**Computed vibrations of CO[C@@]1(C)C[C@]1(Cc1ncncn1)P(C)C, C11H18N3OP (gas phase, harmonic)**

Vibrational wavenumbers, cm⁻¹: 41, 46, 66, 83, 94, 124, 155, 161, 180, 189, 205, 219, 236, 252, 256, 295, 300, 345, 348, 361, 388, 430, 474, 492, 550, 637, 642, 690, 703, 726, 729, 813, 822, 854, 878, 893, 909, 921, 926, 947, 964, 980, 985, 1010, 1044, 1069, 1078, 1112, 1117, 1150, 1176, 1182, 1184, 1225, 1244, 1284, 1290, 1314, 1322, 1329, 1365, 1373, 1421, 1424, 1461, 1466, 1472, 1476, 1479, 1482, 1485, 1492, 1498, 1499, 1514, 1522, 1585, 1610, 3014, 3026, 3036, 3040, 3058, 3079, 3109, 3115, 3117, 3119, 3119, 3132, 3133, 3139, 3150, 3186, 3189, 3234
Zero-point energy: 177.4 kcal/mol
Entropy at 298.15 K (vibrations below 60 cm^-1 counted as 60): 554.1 J/(mol K)
Rotational constants (GHz): 0.780, 0.346, 0.301